Reaction enthalpies from bond strengths (calculated, gas phase, 298.15 K, bond dissociation enthalpies in kJ/mol, from a machine-learned potential, ±2 kJ/mol)

C=C(C)CCCCC + S -> C=C(C)CS + CCCC; broken C-C in C=C(C)CCCCC 317.2, S-H in S 380.5; formed C-S in C=C(C)CS 259.6, C-H in CCCC 423.9; ΔH 697.7 - 683.5 = 14.2 kJ/mol

C=C(C)CCCCOC + N -> CON + C=C(C)CCCC; broken O-C in C=C(C)CCCCOC 360.2, N-H in N 448.6; formed O-N in CON 231.3, C-H in C=C(C)CCCC 423.8; ΔH 808.8 - 655.1 = 153.7 kJ/mol